Calculated conformers of N[C@@H]1CCS[C@@H]1C(=O)[C@H]1CCCSC1 (gas phase, atoms numbered as in the SMILES, hydrogens last, ±0.1 kcal/mol)

conformer: shape | energy above the lowest (kcal/mol)
1: H15-N1-C2-C3 175°; S5-C6-C7-O8 136°; C6-C7-C9-C10 110°; C7 on C9 equatorial | 0.00
2: H15-N1-C2-C3 65°; S5-C6-C7-O8 -136°; C6-C7-C9-C10 126°; C7 on C9 equatorial; hydrogen bond N1-H···O8 2.28 Å | 0.12
3: H15-N1-C2-C3 -179°; S5-C6-C7-O8 -133°; C6-C7-C9-C10 87°; C7 on C9 equatorial; hydrogen bond N1-H···O8 2.25 Å | 0.33
4: H15-N1-C2-C3 -173°; S5-C6-C7-O8 -106°; C6-C7-C9-C10 27°; C7 on C9 axial; hydrogen bond N1-H···O8 2.22 Å | 0.75
5: H15-N1-C2-C3 65°; S5-C6-C7-O8 -1°; C6-C7-C9-C10 137°; C7 on C9 equatorial | 1.04